Relaxed molecules, calculated positions (Å). Atoms in the order of the SMILES, hydrogens last

atom  x (Å)   y (Å)   z (Å)
C1    -2.655  -1.231  0.221
O2    -1.731  -0.167  0.074
C3    -1.081  -0.193  -1.133
C4    0.150   0.298   -1.333
N5    1.006   0.955   -0.453
C6    2.420   0.710   -0.672
C7    0.636   1.060   0.941
C8    0.571   -0.264  1.678
O9    0.439   -0.349  2.874
H10   -3.131  -1.104  1.188
H11   -2.146  -2.196  0.187
H12   -3.413  -1.195  -0.566
H13   -1.639  -0.594  -1.971
H14   0.524   0.238   -2.346
H15   2.633   0.753   -1.738
H16   2.751   -0.266  -0.296
H17   3.000   1.485   -0.175
H18   -0.342  1.529   1.032
H19   1.358   1.699   1.450
H20   0.649   -1.167  1.044

SMILES: CO/C=C\N(C)CC=O


atom  x (Å)   y (Å)   z (Å)
C1    -0.421  2.730   -0.977
C2    -0.729  1.397   -0.303
C3    -1.740  1.584   0.821
C4    0.548   0.767   0.219
C5    1.684   0.407   -0.764
C6    1.991   -0.824  0.119
C7    0.571   -0.706  0.722
C8    -0.423  -1.613  0.024
C9    -0.251  -3.052  0.423
O10   0.505   -3.473  1.259
O11   -1.076  -3.862  -0.277
H12   0.291   2.607   -1.793
H13   0.009   3.427   -0.257
H14   -1.326  3.182   -1.383
H15   -1.160  0.730   -1.057
H16   -2.677  1.996   0.446
H17   -1.963  0.643   1.327
H18   -1.346  2.275   1.569
H19   0.953   1.403   1.012
H20   1.284   0.117   -1.737
H21   2.477   1.136   -0.916
H22   2.242   -1.761  -0.374
H23   2.756   -0.602  0.862
H24   0.498   -0.849  1.798
H25   -0.329  -1.560  -1.063
H26   -1.456  -1.341  0.248
H27   -0.914  -4.756  0.049

SMILES: CC(C)[C@@H]1CC[C@@H]1CC(=O)O


atom  x (Å)   y (Å)   z (Å)
C1    -3.406  -1.615  0.681
C2    -2.326  -1.229  0.315
C3    -1.004  -0.756  -0.084
C4    -0.216  -0.274  1.109
N5    0.573   0.717   1.136
C6    0.789   1.553   0.043
O7    0.071   2.471   -0.264
C8    2.123   1.300   -0.660
C9    2.242   -0.101  -1.058
N10   2.266   -1.217  -1.357
H11   -4.365  -1.954  0.987
H12   -1.092  0.038   -0.825
H13   -0.442  -1.575  -0.543
H14   -0.327  -0.849  2.024
H15   2.181   1.948   -1.530
H16   2.934   1.544   0.027

SMILES: C#CC/C=N\C(=O)CC#N


atom  x (Å)   y (Å)   z (Å)
F1    3.093   -1.285  -1.318
C2    3.167   -0.927  -2.603
F3    3.079   -2.053  -3.328
F4    4.400   -0.439  -2.803
C5    2.142   0.068   -3.028
C6    1.067   0.490   -2.344
C7    0.603   0.106   -1.027
C8    -0.505  0.663   -0.504
C9    -1.091  0.374   0.803
C10   -2.265  1.035   1.175
C11   -2.866  0.805   2.406
C12   -2.284  -0.101  3.280
Cl13  -3.016  -0.397  4.818
C14   -1.117  -0.776  2.937
C15   -0.528  -0.535  1.708
H16   2.331   0.457   -4.017
H17   0.449   1.226   -2.848
H18   1.157   -0.637  -0.476
H19   -1.033  1.404   -1.096
H20   -2.715  1.741   0.491
H21   -3.772  1.321   2.688
H22   -0.679  -1.478  3.632
H23   0.381   -1.062  1.455

SMILES: FC(F)(F)/C=C\C=C\c1ccc(Cl)cc1


atom  x (Å)   y (Å)   z (Å)
N1    -0.900  -1.299  0.158
C2    -0.082  -0.337  0.250
C3    0.013   0.739   -0.810
N4    -0.903  0.602   -1.917
C5    0.871   -0.176  1.424
F6    2.141   -0.172  1.007
F7    0.653   0.982   2.055
F8    0.742   -1.154  2.319
H9    -0.824  -1.922  0.960
H10   -0.140  1.705   -0.326
H11   1.038   0.753   -1.185
H12   -0.758  -0.292  -2.367
H13   -1.852  0.570   -1.566

SMILES: N=C(CN)C(F)(F)F


atom  x (Å)   y (Å)   z (Å)
C1    4.070   -2.058  -2.379
O2    3.004   -1.226  -1.907
C3    2.251   -1.787  -0.943
O4    2.449   -2.895  -0.508
C5    1.183   -0.865  -0.515
C6    0.338   -1.233  0.456
C7    -0.771  -0.448  0.998
C8    -1.493  -0.967  2.071
C9    -2.555  -0.248  2.615
C10   -2.903  0.985   2.093
C11   -2.187  1.518   1.012
S12   -2.721  3.088   0.428
C13   -1.549  3.441   -0.885
C14   -1.129  0.801   0.471
H15   4.741   -2.310  -1.562
H16   3.673   -2.974  -2.808
H17   4.584   -1.472  -3.132
H18   1.137   0.092   -1.014
H19   0.490   -2.215  0.891
H20   -1.221  -1.931  2.478
H21   -3.110  -0.653  3.448
H22   -3.727  1.544   2.515
H23   -1.825  4.420   -1.268
H24   -0.532  3.484   -0.502
H25   -1.623  2.712   -1.688
H26   -0.575  1.198   -0.366

SMILES: COC(=O)/C=C/c1cccc(SC)c1